Conformers of COC(=O)c1nsc(C(=O)N(B(O)O)c2cnncn2)n1, computed (gas phase, atoms numbered as in the SMILES, hydrogens last, machine-learned potential, ±0.1 kcal/mol)

conformer: shape | relative energy (kcal/mol)
- 1: C1-O2-C3-O4 0°; O2-C3-C5-N6 -3°; S7-C8-C9-O10 -25°; C8-C9-N11-B12 168°; C9-N11-B12-O13 1°; hydrogen bond O13-H···O10 1.84 Å | 0.00
- 2: C1-O2-C3-O4 0°; O2-C3-C5-N6 178°; S7-C8-C9-O10 15°; C8-C9-N11-B12 -145°; C9-N11-B12-O13 26° | 8.21
- 3: C1-O2-C3-O4 0°; O2-C3-C5-N6 166°; S7-C8-C9-O10 13°; C8-C9-N11-B12 -145°; C9-N11-B12-O13 -163° | 9.01
- 4: C1-O2-C3-O4 1°; O2-C3-C5-N6 19°; S7-C8-C9-O10 -12°; C8-C9-N11-B12 -30°; C9-N11-B12-O13 -40° | 9.10